# Enthalpies of isomers, calculated (isolated molecules, 298.15 K)

## C12H24NP (±0.2 kcal/mol)

isomer	enthalpy above the lowest of these (kcal/mol)
CP(C)[C@H]1CCC[C@@H]2CCNC[C@H]2C1	0.0
CP(C)[C@H]1CCC[C@H]2CCNC[C@@H]2C1	2.0
CP(C)[C@H]1CCC[C@@H]2CCNC[C@@H]2C1	2.4
CP(C)[C@H]1CCC[C@H]2CCNC[C@H]2C1	2.4

## C2H5NOS (±0.15 kcal/mol)

isomer	enthalpy above the lowest of these (kcal/mol)
OC/N=C\S	0.0
OC/N=C/S	0.2

## C4H5NO5 (±0.5 kcal/mol)

isomer	enthalpy above the lowest of these (kcal/mol)
O=CN(CC(=O)O)C(=O)O	0.0
O=C1O[C@H]([N+](=O)[O-])C[C@H]1O	92.6
CC(=O)OCC(=O)[N+](=O)[O-]	96.5
COC(=O)C(=O)C[N+](=O)[O-]	104.2

## C12H18O3 (±0.2 kcal/mol)

isomer	enthalpy above the lowest of these (kcal/mol)
C=C[C@H](OC/C=C/C1CCC1)C(=O)OC	0.0
C=C[C@H](OC/C=C\C1CCC1)C(=O)OC	1.3

## C6H11FO2 (±0.4 kcal/mol)

isomer	enthalpy above the lowest of these (kcal/mol)
OC[C@H]1CCC[C@H](F)O1	0.0
FCOCOCC1CC1	36.9

## C6H9NO2 (±0.19 kcal/mol)

isomer	enthalpy above the lowest of these (kcal/mol)
C=C(C=O)CO/C=C\N	0.0
C=C(C=O)CO/C=C/N	3.6

## C9H12O5 (±0.2 kcal/mol)

isomer	enthalpy above the lowest of these (kcal/mol)
C=C(CO/C=C/C(=O)OC)OC(C)=O	0.0
C=C(CO/C=C\C(=O)OC)OC(C)=O	3.3

## C10H12O3 (±0.2 kcal/mol)

isomer	enthalpy above the lowest of these (kcal/mol)
C#C[C@H]1CCC(=O)[C@H](OC(C)=O)C1	0.0
C#C[C@H]1CCC(=O)[C@@H](OC(C)=O)C1	0.4